# Computed geometry and vibrations of CC/C=C\[C@H](O)c1ccc(C#N)cc1, C12H13NO (isolated molecules, Å, at the energy minimum)

Vibrational wavenumbers, cm⁻¹: 16, 27, 58, 68, 126, 146, 185, 210, 239, 257, 293, 301, 357, 399, 406, 471, 509, 542, 552, 574, 581, 654, 726, 752, 787, 802, 837, 857, 877, 882, 976, 996, 1008, 1021, 1040, 1043, 1090, 1100, 1130, 1161, 1191, 1211, 1220, 1237, 1270, 1297, 1321, 1328, 1345, 1351, 1406, 1414, 1438, 1444, 1495, 1505, 1514, 1547, 1614, 1661, 1708, 2279, 3036, 3039, 3043, 3091, 3117, 3122, 3135, 3159, 3177, 3204, 3209, 3228, 3843
Zero-point energy: 6.029 eV
Entropy at 298.15 K (vibrations below 60 cm^-1 counted as 60): 491.6 J/(mol K)
Rotational constants (GHz): 1.304, 0.339, 0.281

27
CC/C=C\[C@H](O)c1ccc(C#N)cc1
C 1.660 1.247 -2.975
C 1.698 -0.240 -2.623
C 0.319 -0.788 -2.422
C -0.228 -1.249 -1.293
C 0.439 -1.368 0.046
O 0.395 -2.714 0.505
C -0.264 -0.501 1.063
C -0.112 0.883 0.986
C -0.765 1.718 1.877
C -1.585 1.164 2.864
C -2.268 2.021 3.789
N -2.820 2.716 4.533
C -1.739 -0.219 2.949
C -1.079 -1.047 2.050
H 1.056 1.419 -3.865
H 2.661 1.629 -3.168
H 1.224 1.827 -2.163
H 2.175 -0.784 -3.441
H 2.318 -0.394 -1.741
H -0.313 -0.772 -3.305
H -1.259 -1.586 -1.305
H 1.478 -1.034 -0.017
H 0.696 -3.272 -0.215
H 0.519 1.310 0.218
H -0.646 2.790 1.818
H -2.372 -0.638 3.717
H -1.187 -2.119 2.114